# Bond lengths and angles of CCC(OC)(OC)C(=O)OC, calculated (isolated molecules, atoms numbered as in the SMILES, hydrogens last)

bond	length (Å)
C1-C2	1.522
C2-C3	1.527
C3-O4	1.406
O4-C5	1.418
C3-O6	1.393
O6-C7	1.424
C3-C8	1.541
C8=O9	1.203
C8-O10	1.336
O10-C11	1.432

angle	value (degrees)
C1-C2-C3	112.9
C2-C3-O4	113.2
C2-C3-O6	106.2
C2-C3-C8	109.1
O4-C3-O6	112.3
O4-C3-C8	104.6
O6-C3-C8	111.5
C3-O4-C5	114.6
C3-O6-C7	116.0
C3-C8-O9	125.0
C3-C8-O10	110.9
O9-C8-O10	124.1
C8-O10-C11	114.3